Conformers of C=C[C@@H](CCl)C[C@H](C=C)NC(C)=O (calculated, gas phase, atoms numbered as in the SMILES, hydrogens last, ±0.4 kJ/mol)

conformer: shape | relative energy (kJ/mol)
1: C1-C2-C3-C4 130°; C2-C3-C4-Cl5 -172°; C2-C3-C6-C7 78°; C3-C6-C7-C8 -170°; C6-C7-C8-C9 117° | 0.00
2: C1-C2-C3-C4 119°; C2-C3-C4-Cl5 -63°; C2-C3-C6-C7 59°; C3-C6-C7-C8 177°; C6-C7-C8-C9 112° | 5.17
3: C1-C2-C3-C4 -4°; C2-C3-C4-Cl5 74°; C2-C3-C6-C7 168°; C3-C6-C7-C8 -165°; C6-C7-C8-C9 127° | 7.81
4: C1-C2-C3-C4 117°; C2-C3-C4-Cl5 67°; C2-C3-C6-C7 -179°; C3-C6-C7-C8 -57°; C6-C7-C8-C9 126° | 10.40
5: C1-C2-C3-C4 -130°; C2-C3-C4-Cl5 72°; C2-C3-C6-C7 -179°; C3-C6-C7-C8 -57°; C6-C7-C8-C9 121° | 10.98